Electron affinities of radicals, computed (gas phase, 298.15 K, ±0.5 kcal/mol):

{"radical": "C=C[CH]C(=O)C=Cc1ccc(C)cc1", "anion": "C=C[CH-]C(=O)C=Cc1ccc(C)cc1", "electron_affinity_kcal_per_mol": 44.1}
{"radical": "C=C[CH]C(=O)C=CCC", "anion": "C=C[CH-]C(=O)C=CCC", "electron_affinity_kcal_per_mol": 44.3}
{"radical": "C=C[CH]C(=O)C=CCN", "anion": "C=C[CH-]C(=O)C=CCN", "electron_affinity_kcal_per_mol": 48.2}
{"radical": "C=C[CH]C(=O)C=CC=C", "anion": "C=CC=CC(=O)[CH-]C=C", "electron_affinity_kcal_per_mol": 49.0}
{"radical": "C=CC(=O)[CH]c1ccncc1", "anion": "C=CC(=O)[CH-]c1ccncc1", "electron_affinity_kcal_per_mol": 62.1}
{"radical": "C=CC=CC(=O)[CH]c1ccc(C#N)cc1", "anion": "C=CC=CC(=O)[CH-]c1ccc(C#N)cc1", "electron_affinity_kcal_per_mol": 62.9}
{"radical": "C=CC=CC(=O)[CH]B(O)O", "anion": "C=CC=CC(=O)[CH-]B(O)O", "electron_affinity_kcal_per_mol": 64.1}
{"radical": "C=CC=CC(=O)CB([O])O", "anion": "C=CC=CC(=O)CB([O-])O", "electron_affinity_kcal_per_mol": 83.5}